Computed conformers (isolated molecules, atoms numbered as in the SMILES, hydrogens last, ±0.4 kJ/mol)

N/N=C\C=C\F

conformer: shape | energy above the lowest (kJ/mol)
1: H7-N1-N2-C3 -40°; N2-C3-C4-C5 173° | 0.00
2: H7-N1-N2-C3 -159°; N2-C3-C4-C5 -25° | 5.00

CN(C)/C=N/Cc1cccs1

1: C1-N2-C4-N5 -9°; C4-N5-C6-C7 -125°; N5-C6-C7-C8 154° | 0.00
2: C1-N2-C4-N5 -157°; C4-N5-C6-C7 -117°; N5-C6-C7-C8 -144° | 0.05
3: C1-N2-C4-N5 -155°; C4-N5-C6-C7 117°; N5-C6-C7-C8 -148° | 0.27
4: C1-N2-C4-N5 8°; C4-N5-C6-C7 -106°; N5-C6-C7-C8 14° | 1.60

CN(C)/C=N\Cc1cccs1

1: C1-N2-C4-N5 3°; C4-N5-C6-C7 -91°; N5-C6-C7-C8 -2° | 0.00
2: C1-N2-C4-N5 -165°; C4-N5-C6-C7 -87°; N5-C6-C7-C8 -5° | 0.01

C=CC[SiH2]CC=O

1: C1-C2-C3-Si4 -97°; C2-C3-Si4-C5 66°; C3-Si4-C5-C6 65°; Si4-C5-C6-O7 -87° | 0.00
2: C1-C2-C3-Si4 101°; C2-C3-Si4-C5 51°; C3-Si4-C5-C6 58°; Si4-C5-C6-O7 -88° | 1.76
3: C1-C2-C3-Si4 -104°; C2-C3-Si4-C5 -172°; C3-Si4-C5-C6 67°; Si4-C5-C6-O7 -89° | 4.22
4: C1-C2-C3-Si4 103°; C2-C3-Si4-C5 62°; C3-Si4-C5-C6 -68°; Si4-C5-C6-O7 102° | 4.44
5: C1-C2-C3-Si4 -106°; C2-C3-Si4-C5 -179°; C3-Si4-C5-C6 -65°; Si4-C5-C6-O7 90° | 4.65

C=CC(C=C)O/C=C/N

1: C1-C2-C3-C4 -118°; C2-C3-C4-C5 -115°; C2-C3-O6-C7 170°; C3-O6-C7-C8 -130°; C7-C8-N9-H19 15° | 0.00
2: C1-C2-C3-C4 -104°; C2-C3-C4-C5 20°; C2-C3-O6-C7 -74°; C3-O6-C7-C8 0°; C7-C8-N9-H19 -130° | 1.61
3: C1-C2-C3-C4 -118°; C2-C3-C4-C5 20°; C2-C3-O6-C7 -69°; C3-O6-C7-C8 -131°; C7-C8-N9-H19 139° | 1.72
4: C1-C2-C3-C4 128°; C2-C3-C4-C5 -117°; C2-C3-O6-C7 -155°; C3-O6-C7-C8 -11°; C7-C8-N9-H19 8° | 2.40
5: C1-C2-C3-C4 -109°; C2-C3-C4-C5 -109°; C2-C3-O6-C7 79°; C3-O6-C7-C8 143°; C7-C8-N9-H19 -13° | 2.92

C=CC(C=C)O/C=C\N

1: C1-C2-C3-C4 -111°; C2-C3-C4-C5 -112°; C2-C3-O6-C7 -164°; C3-O6-C7-C8 -149°; C7-C8-N9-H19 -22° | 0.00
2: C1-C2-C3-C4 -115°; C2-C3-C4-C5 -120°; C2-C3-O6-C7 -69°; C3-O6-C7-C8 -163°; C7-C8-N9-H19 -145° | 1.09
3: C1-C2-C3-C4 -111°; C2-C3-C4-C5 -111°; C2-C3-O6-C7 77°; C3-O6-C7-C8 161°; C7-C8-N9-H19 -146° | 1.26
4: C1-C2-C3-C4 -117°; C2-C3-C4-C5 18°; C2-C3-O6-C7 -70°; C3-O6-C7-C8 -162°; C7-C8-N9-H19 -19° | 1.68
5: C1-C2-C3-C4 128°; C2-C3-C4-C5 -120°; C2-C3-O6-C7 -158°; C3-O6-C7-C8 -157°; C7-C8-N9-H19 17° | 1.96